## Computed bond strengths of CC(=O)NCC(=O)C=C(O)C1CO1 (gas phase, 298.15 K, some bonds left out, ±0.02 eV)

| bond | radicals formed | bond dissociation enthalpy (eV) |
| --- | --- | --- |
| C-O | CC(=O)NCC(=O)C=[C]C1CO1 + [OH] | 5.231 |
| C-H | CC(=O)NCC(=O)[C]=C(O)C1CO1 + [H] | 5.132 |
| C-C | CC(=O)NC[C]=O + [CH]=C(O)C1CO1 | 4.839 |
| N-H | CC(=O)[N]CC(=O)C=C(O)C1CO1 + [H] | 4.716 |
| C-H | CC(=O)NCC(=O)C=C(O)C1[CH]O1 + [H] | 4.532 |
| C-H | [CH2]C(=O)NCC(=O)C=C(O)C1CO1 + [H] | 4.270 |
| C-N | C[C]=O + [NH]CC(=O)C=C(O)C1CO1 | 4.215 |
| C-H | CC(=O)NCC(=O)C=C(O)[C]1CO1 + [H] | 4.202 |
| O-H | CC(=O)NCC(=O)C=C([O])C1CO1 + [H] | 4.139 |
| C-N | CC([NH])=O + [CH2]C(=O)C=C(O)C1CO1 | 3.927 |
| C-C | [CH3] + O=[C]NCC(=O)C=C(O)C1CO1 | 3.865 |
| C-C | [CH2]NC(C)=O + O=[C]C=C(O)C1CO1 | 3.615 |
| C-H | CC(=O)N[CH]C(=O)C=C(O)C1CO1 + [H] | 3.465 |